**Reaction enthalpies from bond strengths, computed (gas phase, 298.15 K, bond dissociation enthalpies in kJ/mol, ±2 kJ/mol)**

O=C(O)CCC(=O)OO + Cl (hydrogen chloride) → O=C(CC(Cl)C(=O)O)OO + [H][H] (hydrogen): ΔH 84.2 kJ/mol
  broken: C-H in O=C(O)CCC(=O)OO 402.7, Cl-H in Cl (hydrogen chloride) 431.1
  formed: C-Cl in O=C(CC(Cl)C(=O)O)OO 314.2, H-H in [H][H] (hydrogen) 435.4

CC(=O)OOC(=O)CS + Br (hydrogen bromide) → CC(=O)OBr + O=C(O)CS: ΔH -124.9 kJ/mol
  broken: O-O in CC(=O)OOC(=O)CS 145.8, Br-H in Br (hydrogen bromide) 364.7
  formed: O-Br in CC(=O)OBr 177.8, O-H in O=C(O)CS 457.6

C#CCOOC(C)=O + CCl (chloromethane) → COOC(C)=O + C#CCCl (chloromethylacetylene): ΔH 5.4 kJ/mol
  broken: O-C in C#CCOOC(C)=O 256.3, C-Cl in CCl (chloromethane) 349.7
  formed: O-C in COOC(C)=O 309.3, C-Cl in C#CCCl (chloromethylacetylene) 291.3

CC(=O)OOCC(N)=O + Cl (hydrogen chloride) → NC(=O)CCl + CC(=O)OO (peracetic acid): ΔH 2.0 kJ/mol
  broken: C-O in CC(=O)OOCC(N)=O 310.5, Cl-H in Cl (hydrogen chloride) 431.1
  formed: C-Cl in NC(=O)CCl 335.7, O-H in CC(=O)OO (peracetic acid) 403.9